## Bond dissociation enthalpies, computed (isolated molecules, 298.15 K, ±0.6 kcal/mol)

### COCOC(=O)OC

| bond | radicals formed | bond dissociation enthalpy (kcal/mol) |
| --- | --- | --- |
| C-O | [CH3] + COC(=O)OC[O] | 82.3 |
| C-O | C[O] + [CH2]OC(=O)OC | 89.0 |
| C-O | [CH2]OC + COC([O])=O | 89.8 |
| C-O | COC[O] + CO[C]=O | 98.8 |
| C-O | COCO[C]=O + C[O] | 101.0 |
| C-O | COCOC([O])=O + [CH3] | 87.3 |
| C-H | [CH2]OCOC(=O)OC + [H] | 98.3 |
| C-H | CO[CH]OC(=O)OC + [H] | 98.0 |
| C-H | [CH2]OC(=O)OCOC + [H] | 99.2 |

### COCOC(=O)OCc1ccc(N)cc1

| bond | radicals formed | bond dissociation enthalpy (kcal/mol) |
| --- | --- | --- |
| C-O | [CH3] + Nc1ccc(COC(=O)OC[O])cc1 | 82.6 |
| C-O | C[O] + [CH2]OC(=O)OCc1ccc(N)cc1 | 89.4 |
| C-O | [CH2]OC + Nc1ccc(COC([O])=O)cc1 | 89.8 |
| C-O | COC[O] + Nc1ccc(CO[C]=O)cc1 | 98.5 |
| C-O | COCO[C]=O + Nc1ccc(C[O])cc1 | 101.9 |
| C-O | COCOC([O])=O + [CH2]c1ccc(N)cc1 | 76.6 |
| C-C | [CH2]OC(=O)OCOC + Nc1cc[c]cc1 | 103.7 |
| C-N | COCOC(=O)OCc1cc[c]cc1 + [NH2] | 104.7 |
| C-H | [CH2]OCOC(=O)OCc1ccc(N)cc1 + [H] | 97.5 |
| C-H | CO[CH]OC(=O)OCc1ccc(N)cc1 + [H] | 98.3 |
| C-H | COCOC(=O)O[CH]c1ccc(N)cc1 + [H] | 86.6 |
| C-H | COCOC(=O)OCc1[c]cc(N)cc1 + [H] | 112.4 |
| C-H | COCOC(=O)OCc1c[c]c(N)cc1 + [H] | 113.3 |
| N-H | COCOC(=O)OCc1ccc([NH])cc1 + [H] | 91.4 |

### COc1ccc(COC(=O)OC[N+](=O)[O-])cc1

| bond | radicals formed | bond dissociation enthalpy (kcal/mol) |
| --- | --- | --- |
| C-O | [CH3] + [O]c1ccc(COC(=O)OC[N+](=O)[O-])cc1 | 66.3 |
| C-O | C[O] + O=C(OCc1cc[c]cc1)OC[N+](=O)[O-] | 102.4 |
| C-C | COc1cc[c]cc1 + [CH2]OC(=O)OC[N+](=O)[O-] | 105.0 |
| C-O | [CH2]c1ccc(OC)cc1 + [O]C(=O)OC[N+](=O)[O-] | 80.7 |
| C-O | COc1ccc(C[O])cc1 + O=[C]OC[N+](=O)[O-] | 106.5 |
| C-O | COc1ccc(CO[C]=O)cc1 + [O]C[N+](=O)[O-] | 100.9 |
| C-O | COc1ccc(COC([O])=O)cc1 + [CH2][N+](=O)[O-] | 87.6 |
| C-H | [CH2]Oc1ccc(COC(=O)OC[N+](=O)[O-])cc1 + [H] | 97.9 |
| C-H | COc1[c]cc(COC(=O)OC[N+](=O)[O-])cc1 + [H] | 115.0 |
| C-H | COc1c[c]c(COC(=O)OC[N+](=O)[O-])cc1 + [H] | 112.9 |
| C-H | COc1ccc([CH]OC(=O)OC[N+](=O)[O-])cc1 + [H] | 88.1 |
| C-H | COc1ccc(COC(=O)O[CH][N+](=O)[O-])cc1 + [H] | 100.1 |
| C-N | [CH2]OC(=O)OCc1ccc(OC)cc1 + O=[N+][O-] | 59.3 |